## Effects of one substituent, calculated (isolated molecules, 298.15 K, ±3 kJ/mol)

### Bond dissociation enthalpy

substituent: molecule | product | bond dissociation enthalpy (kJ/mol)
dihydroxyboryl: CC(Br)B(O)O | [CH2]C(Br)B(O)O + [H] | 416
phenyl: CC(Br)c1ccccc1 | [CH2]C(Br)c1ccccc1 + [H] | 417
4-pyridyl: CC(Br)c1ccncc1 | [CH2]C(Br)c1ccncc1 + [H] | 417
allyl: C=CCC(C)Br | [CH2]C(Br)CC=C + [H] | 418
methylthio: CSC(C)Br | [CH2]C(Br)SC + [H] | 419
2-oxopropyl: CC(=O)CC(C)Br | [CH2]C(Br)CC(C)=O + [H] | 419
benzyl: CC(Br)Cc1ccccc1 | [CH2]C(Br)Cc1ccccc1 + [H] | 419
chloromethyl: CC(Br)CCl | [CH2]C(Br)CCl + [H] | 420
propargyl: C#CCC(C)Br | C#CCC([CH2])Br + [H] | 420
methoxymethyl: COCC(C)Br | [CH2]C(Br)COC + [H] | 420
acetoxy: CC(=O)OC(C)Br | [CH2]C(Br)OC(C)=O + [H] | 422
trifluoromethyl: CC(Br)C(F)(F)F | [CH2]C(Br)C(F)(F)F + [H] | 423

substituent: molecule | product | bond dissociation enthalpy (kJ/mol)
cyclobutyl: FC(F)(F)c1ccc(NC(=S)NC2CCC2)cc1 | FC(F)(F)c1ccc([N]C(=S)NC2CCC2)cc1 + [H] | 380
cyclopropyl: FC(F)(F)c1ccc(NC(=S)NC2CC2)cc1 | FC(F)(F)c1ccc([N]C(=S)NC2CC2)cc1 + [H] | 380
H: NC(=S)Nc1ccc(C(F)(F)F)cc1 | NC(=S)[N]c1ccc(C(F)(F)F)cc1 + [H] | 381
hydroxymethyl: OCNC(=S)Nc1ccc(C(F)(F)F)cc1 | OCNC(=S)[N]c1ccc(C(F)(F)F)cc1 + [H] | 383
methoxymethyl: COCNC(=S)Nc1ccc(C(F)(F)F)cc1 | COCNC(=S)[N]c1ccc(C(F)(F)F)cc1 + [H] | 392
methoxy: CONC(=S)Nc1ccc(C(F)(F)F)cc1 | CONC(=S)[N]c1ccc(C(F)(F)F)cc1 + [H] | 399
methylsulfonyl: CS(=O)(=O)NC(=S)Nc1ccc(C(F)(F)F)cc1 | CS(=O)(=O)NC(=S)[N]c1ccc(C(F)(F)F)cc1 + [H] | 402
acetyl: CC(=O)NC(=S)Nc1ccc(C(F)(F)F)cc1 | CC(=O)NC(=S)[N]c1ccc(C(F)(F)F)cc1 + [H] | 411

### Deprotonation enthalpy

substituent: molecule | product | deprotonation enthalpy (kJ/mol)
carboxy: NC(C(=O)O)C(=O)NCCc1ccccc1 | N[C-](C(=O)O)C(=O)NCCc1ccccc1 | 1425
cyano: N#CC(N)C(=O)NCCc1ccccc1 | N#C[C-](N)C(=O)NCCc1ccccc1 | 1428
methylsulfonyl: CS(=O)(=O)C(N)C(=O)NCCc1ccccc1 | CS(=O)(=O)[C-](N)C(=O)NCCc1ccccc1 | 1446
methoxycarbonyl: COC(=O)C(N)C(=O)NCCc1ccccc1 | COC(=O)[C-](N)C(=O)NCCc1ccccc1 | 1451
carbamoyl: NC(=O)C(N)C(=O)NCCc1ccccc1 | NC(=O)[C-](N)C(=O)NCCc1ccccc1 | 1460
vinyl: C=CC(N)C(=O)NCCc1ccccc1 | C=C[C-](N)C(=O)NCCc1ccccc1 | 1487
dimethylphosphino: CP(C)C(N)C(=O)NCCc1ccccc1 | CP(C)[C-](N)C(=O)NCCc1ccccc1 | 1515
acetamido: CC(=O)NC(N)C(=O)NCCc1ccccc1 | CC(=O)N[C-](N)C(=O)NCCc1ccccc1 | 1535
isopropyl: CC(C)C(N)C(=O)NCCc1ccccc1 | CC(C)[C-](N)C(=O)NCCc1ccccc1 | 1557
H: NCC(=O)NCCc1ccccc1 | N[CH-]C(=O)NCCc1ccccc1 | 1563
methoxy: COC(N)C(=O)NCCc1ccccc1 | CO[C-](N)C(=O)NCCc1ccccc1 | 1564
methyl: CC(N)C(=O)NCCc1ccccc1 | C[C-](N)C(=O)NCCc1ccccc1 | 1566